Bond dissociation enthalpies, calculated (gas phase, 298.15 K, some bonds left out, from a machine-learned potential, ±2 kJ/mol)

CSc1cccc(C)c1

bond  radicals formed                          bond dissociation enthalpy (kJ/mol)
C-S   methyl radical ([CH3]) + Cc1cccc([S])c1  276.8
C-S   C[S] + Cc1c[c]ccc1                       356.7
C-H   [CH2]c1cccc(SC)c1 + hydrogen atom ([H])  370.6
C-H   [CH2]Sc1cccc(C)c1 + hydrogen atom ([H])  388.7
C-C   CSc1c[c]ccc1 + methyl radical ([CH3])    427.2
C-H   CSc1[c]c(C)ccc1 + hydrogen atom ([H])    464.6
C-H   CSc1c[c]cc(C)c1 + hydrogen atom ([H])    465.8
C-H   CSc1[c]ccc(C)c1 + hydrogen atom ([H])    466.6
C-H   CSc1cc[c]c(C)c1 + hydrogen atom ([H])    472.3

CC(C)(C)c1cc(C2CC2)ccn1

bond  radicals formed                                    bond dissociation enthalpy (kJ/mol)
C-C   methyl radical ([CH3]) + C[C](C)c1cc(C2CC2)ccn1    318.6
C-C   tert-butyl radical (C[C](C)C) + [c]1cc(C2CC2)ccn1  401.2
C-H   CC(C)(C)c1cc([C]2CC2)ccn1 + hydrogen atom ([H])    412.7
C-H   CC(C)(C)c1cc(C2CC2)c[c]n1 + hydrogen atom ([H])    445.1
C-H   CC(C)(C)c1cc(C2[CH]C2)ccn1 + hydrogen atom ([H])   453.4
C-H   CC(C)(C)c1[c]c(C2CC2)ccn1 + hydrogen atom ([H])    464.4
C-C   CC(C)(C)c1c[c]ccn1 + [CH]1CC1                      471.2
C-H   CC(C)(C)c1cc(C2CC2)[c]cn1 + hydrogen atom ([H])    472.8

CN(C)C1(C)OCCO1

bond  radicals formed                            bond dissociation enthalpy (kJ/mol)
C-N   methyl radical ([CH3]) + C[N]C1(C)OCCO1    339.2
C-N   C[N]C + C[C]1OCCO1                         341.1
C-C   CN(C)[C]1OCCO1 + methyl radical ([CH3])    368.3
C-H   [CH2]N(C)C1(C)OCCO1 + hydrogen atom ([H])  387.0
C-H   CN(C)C1(C)O[CH]CO1 + hydrogen atom ([H])   401.6
C-H   [CH2]C1(N(C)C)OCCO1 + hydrogen atom ([H])  435.5

O=C(Nc1nnsc1Cc1nccnn1)c1ccsc1

bond  radicals formed                                         bond dissociation enthalpy (kJ/mol)
C-N   O=[C]c1ccsc1 + [NH]c1nnsc1Cc1nccnn1                     349.8
C-H   O=C(Nc1nnsc1[CH]c1nccnn1)c1ccsc1 + hydrogen atom ([H])  353.9
C-C   [CH2]c1snnc1NC(=O)c1ccsc1 + [c]1nccnn1                  382.3
N-H   O=C([N]c1nnsc1Cc1nccnn1)c1ccsc1 + hydrogen atom ([H])   399.2
C-C   O=C(Nc1[c]snn1)c1ccsc1 + [CH2]c1nccnn1                  412.5
C-H   O=C(Nc1nnsc1Cc1n[c]cnn1)c1ccsc1 + hydrogen atom ([H])   439.8
C-C   O=[C]Nc1nnsc1Cc1nccnn1 + [c]1ccsc1                      447.9
C-H   O=C(Nc1nnsc1Cc1nc[c]nn1)c1ccsc1 + hydrogen atom ([H])   458.1
C-N   [NH]C(=O)c1ccsc1 + [c]1nnsc1Cc1nccnn1                   477.9
C-H   O=C(Nc1nnsc1Cc1nccnn1)c1[c]csc1 + hydrogen atom ([H])   482.3
C-H   O=C(Nc1nnsc1Cc1nccnn1)c1[c]scc1 + hydrogen atom ([H])   493.0
C-H   O=C(Nc1nnsc1Cc1nccnn1)c1c[c]sc1 + hydrogen atom ([H])   493.8

COC(=O)c1cccc(OCc2ccccc2)c1

bond  radicals formed                                        bond dissociation enthalpy (kJ/mol)
C-O   COC(=O)c1cccc([O])c1 + benzyl radical ([CH2]c1ccccc1)  233.5
C-H   COC(=O)c1cccc(O[CH]c2ccccc2)c1 + hydrogen atom ([H])   358.0
C-O   methyl radical ([CH3]) + [O]C(=O)c1cccc(OCc2ccccc2)c1  365.6
C-H   [CH2]OC(=O)c1cccc(OCc2ccccc2)c1 + hydrogen atom ([H])  414.7
C-O   methoxy radical (C[O]) + O=[C]c1cccc(OCc2ccccc2)c1     420.1
C-C   [CH2]Oc1cccc(C(=O)OC)c1 + phenyl radical ([c]1ccccc1)  421.8
C-O   COC(=O)c1c[c]ccc1 + [O]Cc1ccccc1                       429.1
C-C   CO[C]=O + [c]1cccc(OCc2ccccc2)c1                       451.9
C-H   COC(=O)c1cccc(OCc2c[c]ccc2)c1 + hydrogen atom ([H])    471.0
C-H   COC(=O)c1cccc(OCc2[c]cccc2)c1 + hydrogen atom ([H])    471.9
C-H   COC(=O)c1c[c]cc(OCc2ccccc2)c1 + hydrogen atom ([H])    472.2
C-H   COC(=O)c1cccc(OCc2cc[c]cc2)c1 + hydrogen atom ([H])    472.4
C-H   COC(=O)c1[c]c(OCc2ccccc2)ccc1 + hydrogen atom ([H])    475.6
C-H   COC(=O)c1cc[c]c(OCc2ccccc2)c1 + hydrogen atom ([H])    475.8
C-H   COC(=O)c1[c]ccc(OCc2ccccc2)c1 + hydrogen atom ([H])    479.5

FC(F)C(NC1CCCNCC1)C1CCOCOC1

bond  radicals formed                                       bond dissociation enthalpy (kJ/mol)
C-C   FC(F)[CH]NC1CCCNCC1 + [CH]1CCOCOC1                    317.3
C-N   [NH]C(C(F)F)C1CCOCOC1 + [CH]1CCCNCC1                  338.6
C-N   FC(F)[CH]C1CCOCOC1 + [NH]C1CCCNCC1                    339.9
C-C   F[CH]F + [CH](NC1CCCNCC1)C1CCOCOC1                    364.5
C-H   FC(F)C(NC1CC[CH]NCC1)C1CCOCOC1 + hydrogen atom ([H])  373.8
C-H   FC(F)[C](NC1CCCNCC1)C1CCOCOC1 + hydrogen atom ([H])   375.9
C-H   FC(F)C(N[C]1CCCNCC1)C1CCOCOC1 + hydrogen atom ([H])   379.0
C-H   FC(F)C(NC1C[CH]NCCC1)C1CCOCOC1 + hydrogen atom ([H])  383.2
N-H   FC(F)C([N]C1CCCNCC1)C1CCOCOC1 + hydrogen atom ([H])   391.0
N-H   FC(F)C(NC1CCC[N]CC1)C1CCOCOC1 + hydrogen atom ([H])   392.4
C-H   FC(F)C(NC1C[CH]CNCC1)C1CCOCOC1 + hydrogen atom ([H])  401.2
C-H   FC(F)C(NC1[CH]CCNCC1)C1CCOCOC1 + hydrogen atom ([H])  404.0
C-H   FC(F)C(NC1CCCNCC1)C1CCO[CH]OC1 + hydrogen atom ([H])  405.0
C-H   FC(F)C(NC1[CH]CNCCC1)C1CCOCOC1 + hydrogen atom ([H])  405.5
C-H   FC(F)C(NC1CCCNCC1)C1[CH]COCOC1 + hydrogen atom ([H])  406.4
C-H   FC(F)C(NC1CCCNCC1)C1C[CH]OCOC1 + hydrogen atom ([H])  409.3
C-H   FC(F)C(NC1CCCNCC1)[C]1CCOCOC1 + hydrogen atom ([H])   409.3
C-H   FC(F)C(NC1CCCNCC1)C1[CH]OCOCC1 + hydrogen atom ([H])  415.6
C-H   F[C](F)C(NC1CCCNCC1)C1CCOCOC1 + hydrogen atom ([H])   422.4
C-F   fluorine atom ([F]) + F[CH]C(NC1CCCNCC1)C1CCOCOC1     505.2

CP(C)Oc1nc[nH]n1

bond  radicals formed                             bond dissociation enthalpy (kJ/mol)
O-P   C[P]C + [O]c1nc[nH]n1                       295.6
C-P   methyl radical ([CH3]) + C[P]Oc1nc[nH]n1    309.5
C-O   CP(C)[O] + [c]1nc[nH]n1                     333.8
N-H   CP(C)OC1=N[N]C=N1 + hydrogen atom ([H])     410.7
C-H   [CH2]P(C)Oc1nc[nH]n1 + hydrogen atom ([H])  415.8
C-H   CP(C)Oc1n[c][nH]n1 + hydrogen atom ([H])    494.6

COC(=O)CC(O)COC(C)=O

bond  radicals formed                                 bond dissociation enthalpy (kJ/mol)
C-C   [CH2]C(=O)OC + CC(=O)OC[CH]O                    336.4
C-C   COC(=O)C[CH]O + [CH2]OC(C)=O                    359.3
C-O   methyl radical ([CH3]) + CC(=O)OCC(O)CC([O])=O  372.7
C-O   [CH2]C(O)CC(=O)OC + CC([O])=O                   374.2
C-H   COC(=O)C[C](O)COC(C)=O + hydrogen atom ([H])    389.9
C-H   COC(=O)[CH]C(O)COC(C)=O + hydrogen atom ([H])   399.2
C-C   CO[C]=O + [CH2]C(O)COC(C)=O                     400.7
C-C   COC(=O)CC(O)CO[C]=O + methyl radical ([CH3])    400.9
C-O   COC(=O)C[CH]COC(C)=O + hydroxyl radical ([OH])  410.9
C-O   COC(=O)CC(O)C[O] + acetyl radical (C[C]=O)      414.7
C-H   [CH2]C(=O)OCC(O)CC(=O)OC + hydrogen atom ([H])  414.9
C-H   [CH2]OC(=O)CC(O)COC(C)=O + hydrogen atom ([H])  419.0
C-H   COC(=O)CC(O)[CH]OC(C)=O + hydrogen atom ([H])   422.5
C-O   methoxy radical (C[O]) + CC(=O)OCC(O)C[C]=O     424.1
O-H   COC(=O)CC([O])COC(C)=O + hydrogen atom ([H])    453.1